Calculated conformers (gas phase, atoms numbered as in the SMILES, hydrogens last, machine-learned potential, ±0.004 eV):

CNc1cc([C@@H](N)/C=N\O)c([P@](C)CSC)nn1

| conformer | shape | ΔE (eV) |
| --- | --- | --- |
| 1 | C1-N2-C3-C4 169°; C4-C5-C6-N7 112°; C5-C6-N7-H25 59°; C5-C6-C8-N9 66°; C8-N9-O10-H28 179° | 0.000 |
| 2 | C1-N2-C3-C4 16°; C4-C5-C6-N7 111°; C5-C6-N7-H25 62°; C5-C6-C8-N9 66°; C8-N9-O10-H28 179° | 0.022 |
| 3 | C1-N2-C3-C4 170°; C4-C5-C6-N7 110°; C5-C6-N7-H25 -55°; C5-C6-C8-N9 65°; C8-N9-O10-H28 180° | 0.024 |
| 4 | C1-N2-C3-C4 -15°; C4-C5-C6-N7 111°; C5-C6-N7-H25 62°; C5-C6-C8-N9 64°; C8-N9-O10-H28 180° | 0.024 |

N[C@@H](CO)C(=O)NCCO

| conformer | shape | ΔE (eV) |
| --- | --- | --- |
| 1 | H11-N1-C2-C3 40°; N1-C2-C3-O4 -60°; C2-C3-O4-H16 178°; N1-C2-C5-O6 169°; C2-C5-N7-C8 -173°; hydrogen bond N7-H···N1 2.13 Å; hydrogen bond O10-H···O6 1.85 Å | 0.000 |
| 2 | H11-N1-C2-C3 -42°; N1-C2-C3-O4 64°; C2-C3-O4-H16 75°; N1-C2-C5-O6 -151°; C2-C5-N7-C8 -179° | 0.025 |
| 3 | H11-N1-C2-C3 159°; N1-C2-C3-O4 180°; C2-C3-O4-H16 167°; N1-C2-C5-O6 -31°; C2-C5-N7-C8 162°; hydrogen bond O10-H···O4 2.02 Å | 0.030 |
| 4 | H11-N1-C2-C3 -50°; N1-C2-C3-O4 56°; C2-C3-O4-H16 53°; N1-C2-C5-O6 -72°; C2-C5-N7-C8 -176°; hydrogen bond O4-H···O6 2.00 Å; hydrogen bond O10-H···O6 1.87 Å | 0.092 |
| 5 | H11-N1-C2-C3 -176°; N1-C2-C3-O4 74°; C2-C3-O4-H16 -153°; N1-C2-C5-O6 5°; C2-C5-N7-C8 162°; hydrogen bond O10-H···O4 2.05 Å | 0.132 |